Bond lengths and angles (calculated, gas phase, atoms numbered as in the SMILES, hydrogens last)

NC(=O)c1ccccc1/N=N/[C@]1(OC(F)(F)F)CCCCCO1:

bond,length (Å)
N1-C2,1.349
C2=O3,1.220
C2-C4,1.518
C4:C5,1.397
C5:C6,1.385
C6:C7,1.394
C7:C8,1.383
C8:C9,1.397
C9-N10,1.426
N10=N11,1.240
N11-C12,1.476
C12-O13,1.440
O13-C14,1.349
C14-F15,1.334
C14-F16,1.329
C14-F17,1.327
C12-C18,1.520
C18-C19,1.526
C19-C20,1.531
C20-C21,1.527
C21-C22,1.543
C22-O23,1.432
C9:C4,1.404
O23-C12,1.373

angle,value (degrees)
N1-C2-O3,122.1
N1-C2-C4,118.6
O3-C2-C4,119.3
C2-C4-C5,114.5
C2-C4-C9,127.6
C5-C4-C9,117.8
C4-C5-C6,121.3
C5-C6-C7,120.1
C6-C7-C8,119.7
C7-C8-C9,120.1
C8-C9-N10,121.1
C8-C9-C4,120.9
N10-C9-C4,118.0
C9-N10-N11,115.5

NC(=O)c1ccccc1NC(=O)N[C@H]1NCN[C@H]2OCCCC[C@H]12:

bond,length (Å)
N1-C2,1.360
C2=O3,1.230
C2-C4,1.488
C4:C5,1.400
C5:C6,1.383
C6:C7,1.392
C7:C8,1.384
C8:C9,1.402
C9-N10,1.387
N10-C11,1.379
C11=O12,1.215
C11-N13,1.376
N13-C14,1.438
C14-N15,1.462
N15-C16,1.445
C16-N17,1.458
N17-C18,1.446
C18-O19,1.407
O19-C20,1.417
C20-C21,1.527
C21-C22,1.528
C22-C23,1.529
C23-C24,1.528
C9:C4,1.414
C24-C14,1.537
C24-C18,1.529

angle,value (degrees)
N1-C2-O3,119.9
N1-C2-C4,116.5
O3-C2-C4,123.5
C2-C4-C5,119.8
C2-C4-C9,121.0
C5-C4-C9,119.1
C4-C5-C6,121.6
C5-C6-C7,118.8
C6-C7-C8,121.2
C7-C8-C9,120.3
C8-C9-N10,122.5
C8-C9-C4,119.0
N10-C9-C4,118.6
C9-N10-C11,127.7

NC(=O)c1ccccc1NC(=O)c1ncccn1:

bond,length (Å)
N1-C2,1.363
C2=O3,1.224
C2-C4,1.491
C4:C5,1.397
C5:C6,1.385
C6:C7,1.390
C7:C8,1.387
C8:C9,1.401
C9-N10,1.393
N10-C11,1.363
C11=O12,1.213
C11-C13,1.520
C13:N14,1.331
N14:C15,1.332
C15:C16,1.388
C16:C17,1.386
C17:N18,1.332
C9:C4,1.412
N18:C13,1.333

angle,value (degrees)
N1-C2-O3,120.8
N1-C2-C4,115.9
O3-C2-C4,123.3
C2-C4-C5,119.5
C2-C4-C9,121.3
C5-C4-C9,119.2
C4-C5-C6,121.5
C5-C6-C7,118.9
C6-C7-C8,121.0
C7-C8-C9,120.3
C8-C9-N10,122.1
C8-C9-C4,119.0
N10-C9-C4,118.9
C9-N10-C11,127.4

NC(=O)c1ccccc1NS(=O)(=O)[C@H]1NC[C@@H](C(=O)F)N1:

bond,length (Å)
N1-C2,1.351
C2=O3,1.230
C2-C4,1.492
C4:C5,1.399
C5:C6,1.385
C6:C7,1.391
C7:C8,1.386
C8:C9,1.397
C9-N10,1.412
N10-S11,1.658
S11=O12,1.430
S11=O13,1.430
S11-C14,1.841
C14-N15,1.426
N15-C16,1.463
C16-C17,1.542
C17-C18,1.503
C18=O19,1.180
C18-F20,1.350
C17-N21,1.460
C9:C4,1.407
N21-C14,1.440

angle,value (degrees)
N1-C2-O3,120.7
N1-C2-C4,116.3
O3-C2-C4,122.9
C2-C4-C5,119.9
C2-C4-C9,121.0
C5-C4-C9,119.1
C4-C5-C6,121.3
C5-C6-C7,119.1
C6-C7-C8,120.7
C7-C8-C9,120.3
C8-C9-N10,120.1
C8-C9-C4,119.4
N10-C9-C4,120.4
C9-N10-S11,122.0

NC(=O)c1ccccc1OC(=O)[C@H]1C[C@H]2OCSC[C@H]2N1:

bond,length (Å)
N1-C2,1.353
C2=O3,1.218
C2-C4,1.502
C4:C5,1.395
C5:C6,1.387
C6:C7,1.392
C7:C8,1.388
C8:C9,1.386
C9-O10,1.400
O10-C11,1.350
C11=O12,1.202
C11-C13,1.509
C13-C14,1.557
C14-C15,1.514
C15-O16,1.425
O16-C17,1.406
C17-S18,1.804
S18-C19,1.808
C19-C20,1.517
C20-N21,1.461
C9:C4,1.390
N21-C13,1.463
C20-C15,1.534

angle,value (degrees)
N1-C2-O3,123.2
N1-C2-C4,115.9
O3-C2-C4,120.9
C2-C4-C5,117.4
C2-C4-C9,124.5
C5-C4-C9,118.1
C4-C5-C6,121.0
C5-C6-C7,119.9
C6-C7-C8,120.0
C7-C8-C9,119.4
C8-C9-O10,117.4
C8-C9-C4,121.7
O10-C9-C4,120.7
C9-O10-C11,116.9

NC(=O)c1ccccc1OC(F)(F)F:

bond,length (Å)
N1-C2,1.352
C2=O3,1.217
C2-C4,1.508
C4:C5,1.396
C5:C6,1.386
C6:C7,1.390
C7:C8,1.388
C8:C9,1.386
C9-O10,1.406
O10-C11,1.354
C11-F12,1.328
C11-F13,1.321
C11-F14,1.331
C9:C4,1.394

angle,value (degrees)
N1-C2-O3,122.2
N1-C2-C4,117.8
O3-C2-C4,120.0
C2-C4-C5,115.7
C2-C4-C9,127.0
C5-C4-C9,117.3
C4-C5-C6,121.4
C5-C6-C7,120.0
C6-C7-C8,119.9
C7-C8-C9,119.3
C8-C9-O10,117.9
C8-C9-C4,122.2
O10-C9-C4,119.8
C9-O10-C11,116.1